## Tautomers (calculated, gas phase, 298.15 K, ±0.4 kcal/mol)

{"tautomer_a": "C=CCCC(=O)N(C)C", "tautomer_b": "C=CCC=C(O)N(C)C", "delta_h_a_to_b_kcal_per_mol": 23.5, "delta_g_a_to_b_kcal_per_mol": 24.3, "b_at_equilibrium": "<1"}
{"tautomer_a": "O=C1NCC1CCO", "tautomer_b": "OCCC1=C(O)NC1", "delta_h_a_to_b_kcal_per_mol": 29.3, "delta_g_a_to_b_kcal_per_mol": 29.4, "b_at_equilibrium": "<1"}
{"tautomer_a": "O=C1NCC1CCO", "tautomer_b": "OCCC1CN=C1O", "delta_h_a_to_b_kcal_per_mol": 17.3, "delta_g_a_to_b_kcal_per_mol": 17.5, "b_at_equilibrium": "<1"}
{"tautomer_a": "CSCC(=O)CP(C)C", "tautomer_b": "CSCC(O)=CP(C)C", "delta_h_a_to_b_kcal_per_mol": 8.2, "delta_g_a_to_b_kcal_per_mol": 8.4, "b_at_equilibrium": "<1"}
{"tautomer_a": "CSCC(=O)CP(C)C", "tautomer_b": "CSC=C(O)CP(C)C", "delta_h_a_to_b_kcal_per_mol": 7.5, "delta_g_a_to_b_kcal_per_mol": 7.8, "b_at_equilibrium": "<1"}